Isomers, calculated (isolated molecules, 298.15 K):

C7H13NS (±0.19 kcal/mol):

isomer: enthalpy above the lowest of these (kcal/mol)
- SC[C@H]1CCC[C@H]2N[C@@H]12: 0.0
- SC[C@H]1CCC[C@H]2N[C@H]12: 37.3
- SC[C@H]1CCC[C@@H]2N[C@@H]12: 36.4
- SC[C@H]1CCC[C@@H]2N[C@H]12: 0.8

C7H12O2S (±0.5 kcal/mol):

- C1C[C@H]2OCSC[C@@H]2CO1: 25.9
- CS(=O)(=O)[C@H]1CC=CCC1: 23.9
- O=C(O)[C@H]1CCCCCS1: 0.0
- CO[C@H]1CCC(=O)[C@H](S)C1: 20.4
- CC(=O)[C@H]1CCCSCO1: 24.3
- C=CS(=O)(=O)CCC(=C)C: 46.7
- COC/C=C/[C@H](C=O)SC: 49.3
- CC[C@H]1C=C(S(C)(=O)=O)C1: 53.2

C12H11F2N3O3 (±0.9 kcal/mol):

- N#Cc1cc([C@H](CO)C(N)=O)c(/C=N/O)cc1C(F)F: 34.5
- NC(=O)c1coc(OCc2ccc(N)c(C(F)F)c2)n1: 0.0

C9H19OP (±0.5 kcal/mol):

- CP(C)CC(=O)CC(C)(C)C: 1.5
- CP(C)[C@H]1CC[C@@H](CCO)C1: 10.0
- CP(C)[C@@H]1CC[C@@H](CO)CC1: 4.8
- C[C@H]1CC[C@H](O)[C@@H](P(C)C)C1: 0.0
- CP(C)C[C@H](CO)C1CCC1: 28.6
- CP(C)/C=C(\O)CC(C)(C)C: 8.5